Isomers (computed, gas phase, 298.15 K, ±0.015 eV):

C6H10BrNOS:

isomer: relative enthalpy (eV)
- C=C[C@@H](Br)N/C=C\[S@@](C)=O: 2.633
- CS[C@@H]1CCN(Br)C(=O)C1: 1.409
- CSN1CC[C@@H](Br)CC1=O: 0.731
- NC(=O)[C@@H]1CCS[C@@H](Br)C1: 0.000

C12H13NO2:

- CC(=O)O[C@@H]1C[C@H]1/C=C\c1ccncc1: 0.025
- CC(=O)O[C@@H]1C[C@@H]1/C=C\c1ccncc1: 0.020
- CC(=O)O[C@@H]1C[C@H]1/C=C/c1ccncc1: 0.018
- CC(=O)O[C@@H]1C[C@@H]1/C=C/c1ccncc1: 0.000